Calculated forces (±0.00018 hartree/bohr), one bond to hydrogen stretched or pressed. Atoms in the order of the SMILES, hydrogens last

molecule               bond     relaxed length (bohr)  length (bohr)  force on H, away from its neighbour (hartree/bohr)  energy above the relaxed shape (hartree)
CC(C)(C)/C=N/Cc1cccs1  C11–H27  2.034                  2.441          -0.0841                                             0.0209